Computed bond lengths and angles (isolated molecules, atoms numbered as in the SMILES, hydrogens last):

**C#CC[C@H](NP(C)C)C(=O)O**

{"bond": "C1#C2", "length_angstrom": 1.206}
{"bond": "C2-C3", "length_angstrom": 1.461}
{"bond": "C3-C4", "length_angstrom": 1.535}
{"bond": "C4-N5", "length_angstrom": 1.456}
{"bond": "N5-P6", "length_angstrom": 1.722}
{"bond": "P6-C7", "length_angstrom": 1.827}
{"bond": "P6-C8", "length_angstrom": 1.837}
{"bond": "C4-C9", "length_angstrom": 1.535}
{"bond": "C9=O10", "length_angstrom": 1.199}
{"bond": "C9-O11", "length_angstrom": 1.335}

{"angle": "C1-C2-C3", "value_degrees": 176.5}
{"angle": "C2-C3-C4", "value_degrees": 111.1}
{"angle": "C3-C4-N5", "value_degrees": 114.6}
{"angle": "C3-C4-C9", "value_degrees": 110.2}
{"angle": "N5-C4-C9", "value_degrees": 110.7}
{"angle": "C4-N5-P6", "value_degrees": 118.3}
{"angle": "N5-P6-C7", "value_degrees": 98.2}
{"angle": "N5-P6-C8", "value_degrees": 103.2}
{"angle": "C7-P6-C8", "value_degrees": 98.1}
{"angle": "C4-C9-O10", "value_degrees": 122.9}
{"angle": "C4-C9-O11", "value_degrees": 114.2}
{"angle": "O10-C9-O11", "value_degrees": 122.9}

**C=C=CCC(C)=O**

{"bond": "C1=C2", "length_angstrom": 1.308}
{"bond": "C2=C3", "length_angstrom": 1.307}
{"bond": "C3-C4", "length_angstrom": 1.499}
{"bond": "C4-C5", "length_angstrom": 1.518}
{"bond": "C5-C6", "length_angstrom": 1.507}
{"bond": "C5=O7", "length_angstrom": 1.210}

{"angle": "C1-C2-C3", "value_degrees": 179.6}
{"angle": "C2-C3-C4", "value_degrees": 123.2}
{"angle": "C3-C4-C5", "value_degrees": 113.1}
{"angle": "C4-C5-C6", "value_degrees": 115.8}
{"angle": "C4-C5-O7", "value_degrees": 122.0}
{"angle": "C6-C5-O7", "value_degrees": 122.2}

**N#C[C@](O)(Cc1ccccc1)C[C@@H]1CO1**

{"bond": "N1#C2", "length_angstrom": 1.157}
{"bond": "C2-C3", "length_angstrom": 1.487}
{"bond": "C3-O4", "length_angstrom": 1.411}
{"bond": "C3-C5", "length_angstrom": 1.540}
{"bond": "C5-C6", "length_angstrom": 1.504}
{"bond": "C6:C7", "length_angstrom": 1.396}
{"bond": "C7:C8", "length_angstrom": 1.389}
{"bond": "C8:C9", "length_angstrom": 1.391}
{"bond": "C9:C10", "length_angstrom": 1.390}
{"bond": "C10:C11", "length_angstrom": 1.392}
{"bond": "C3-C12", "length_angstrom": 1.529}
{"bond": "C12-C13", "length_angstrom": 1.499}
{"bond": "C13-C14", "length_angstrom": 1.460}
{"bond": "C14-O15", "length_angstrom": 1.430}
{"bond": "C11:C6", "length_angstrom": 1.396}
{"bond": "O15-C13", "length_angstrom": 1.434}

{"angle": "N1-C2-C3", "value_degrees": 178.3}
{"angle": "C2-C3-O4", "value_degrees": 109.7}
{"angle": "C2-C3-C5", "value_degrees": 109.3}
{"angle": "C2-C3-C12", "value_degrees": 108.7}
{"angle": "O4-C3-C5", "value_degrees": 111.5}
{"angle": "O4-C3-C12", "value_degrees": 105.5}
{"angle": "C5-C3-C12", "value_degrees": 112.0}
{"angle": "C3-C5-C6", "value_degrees": 112.2}
{"angle": "C5-C6-C7", "value_degrees": 120.9}
{"angle": "C5-C6-C11", "value_degrees": 120.3}
{"angle": "C7-C6-C11", "value_degrees": 118.7}
{"angle": "C6-C7-C8", "value_degrees": 120.6}
{"angle": "C7-C8-C9", "value_degrees": 120.2}
{"angle": "C8-C9-C10", "value_degrees": 119.7}

**NC(=O)c1ncsc1Sc1c(N)nsc1C(F)F**

{"bond": "N1-C2", "length_angstrom": 1.348}
{"bond": "C2=O3", "length_angstrom": 1.222}
{"bond": "C2-C4", "length_angstrom": 1.494}
{"bond": "C4:N5", "length_angstrom": 1.374}
{"bond": "N5:C6", "length_angstrom": 1.302}
{"bond": "C6:S7", "length_angstrom": 1.711}
{"bond": "S7:C8", "length_angstrom": 1.722}
{"bond": "C8-S9", "length_angstrom": 1.756}
{"bond": "S9-C10", "length_angstrom": 1.756}
{"bond": "C10:C11", "length_angstrom": 1.438}
{"bond": "C11-N12", "length_angstrom": 1.357}
{"bond": "C11:N13", "length_angstrom": 1.320}
{"bond": "N13:S14", "length_angstrom": 1.648}
{"bond": "S14:C15", "length_angstrom": 1.698}
{"bond": "C15-C16", "length_angstrom": 1.491}
{"bond": "C16-F17", "length_angstrom": 1.355}
{"bond": "C16-F18", "length_angstrom": 1.361}
{"bond": "C8:C4", "length_angstrom": 1.375}
{"bond": "C15:C10", "length_angstrom": 1.371}

{"angle": "N1-C2-O3", "value_degrees": 123.4}
{"angle": "N1-C2-C4", "value_degrees": 113.3}
{"angle": "O3-C2-C4", "value_degrees": 123.3}
{"angle": "C2-C4-N5", "value_degrees": 117.9}
{"angle": "C2-C4-C8", "value_degrees": 126.7}
{"angle": "N5-C4-C8", "value_degrees": 115.4}
{"angle": "C4-N5-C6", "value_degrees": 110.5}
{"angle": "N5-C6-S7", "value_degrees": 115.4}
{"angle": "C6-S7-C8", "value_degrees": 89.6}
{"angle": "S7-C8-S9", "value_degrees": 121.0}
{"angle": "S7-C8-C4", "value_degrees": 109.1}
{"angle": "S9-C8-C4", "value_degrees": 129.7}
{"angle": "C8-S9-C10", "value_degrees": 100.6}
{"angle": "S9-C10-C11", "value_degrees": 124.6}

**CO[C@H]1[C@H](C(N)=O)S[C@H](N)[C@](N)(/C=N\O)[C@H]1N/C=N/O**

{"bond": "C1-O2", "length_angstrom": 1.417}
{"bond": "O2-C3", "length_angstrom": 1.416}
{"bond": "C3-C4", "length_angstrom": 1.528}
{"bond": "C4-C5", "length_angstrom": 1.529}
{"bond": "C5-N6", "length_angstrom": 1.358}
{"bond": "C5=O7", "length_angstrom": 1.216}
{"bond": "C4-S8", "length_angstrom": 1.810}
{"bond": "S8-C9", "length_angstrom": 1.817}
{"bond": "C9-N10", "length_angstrom": 1.452}
{"bond": "C9-C11", "length_angstrom": 1.542}
{"bond": "C11-N12", "length_angstrom": 1.462}
{"bond": "C11-C13", "length_angstrom": 1.517}
{"bond": "C13=N14", "length_angstrom": 1.277}
{"bond": "N14-O15", "length_angstrom": 1.409}
{"bond": "C11-C16", "length_angstrom": 1.550}
{"bond": "C16-N17", "length_angstrom": 1.459}
{"bond": "N17-C18", "length_angstrom": 1.382}
{"bond": "C18=N19", "length_angstrom": 1.276}
{"bond": "N19-O20", "length_angstrom": 1.420}
{"bond": "C16-C3", "length_angstrom": 1.539}

{"angle": "C1-O2-C3", "value_degrees": 113.1}
{"angle": "O2-C3-C4", "value_degrees": 107.8}
{"angle": "O2-C3-C16", "value_degrees": 109.6}
{"angle": "C4-C3-C16", "value_degrees": 112.3}
{"angle": "C3-C4-C5", "value_degrees": 113.6}
{"angle": "C3-C4-S8", "value_degrees": 110.1}
{"angle": "C5-C4-S8", "value_degrees": 105.8}
{"angle": "C4-C5-N6", "value_degrees": 114.8}
{"angle": "C4-C5-O7", "value_degrees": 121.7}
{"angle": "N6-C5-O7", "value_degrees": 123.4}
{"angle": "C4-S8-C9", "value_degrees": 98.5}
{"angle": "S8-C9-N10", "value_degrees": 110.0}
{"angle": "S8-C9-C11", "value_degrees": 113.1}
{"angle": "N10-C9-C11", "value_degrees": 109.8}

**CO[C@H]1[C@H](C(N)=O)S[C@@H](N)[C@](N)(/C=N/O)[C@H]1N/C=N\O**

{"bond": "C1-O2", "length_angstrom": 1.418}
{"bond": "O2-C3", "length_angstrom": 1.417}
{"bond": "C3-C4", "length_angstrom": 1.518}
{"bond": "C4-C5", "length_angstrom": 1.527}
{"bond": "C5-N6", "length_angstrom": 1.359}
{"bond": "C5=O7", "length_angstrom": 1.213}
{"bond": "C4-S8", "length_angstrom": 1.815}
{"bond": "S8-C9", "length_angstrom": 1.833}
{"bond": "C9-N10", "length_angstrom": 1.439}
{"bond": "C9-C11", "length_angstrom": 1.542}
{"bond": "C11-N12", "length_angstrom": 1.459}
{"bond": "C11-C13", "length_angstrom": 1.510}
{"bond": "C13=N14", "length_angstrom": 1.270}
{"bond": "N14-O15", "length_angstrom": 1.400}
{"bond": "C11-C16", "length_angstrom": 1.554}
{"bond": "C16-N17", "length_angstrom": 1.462}
{"bond": "N17-C18", "length_angstrom": 1.375}
{"bond": "C18=N19", "length_angstrom": 1.281}
{"bond": "N19-O20", "length_angstrom": 1.419}
{"bond": "C16-C3", "length_angstrom": 1.537}

{"angle": "C1-O2-C3", "value_degrees": 112.9}
{"angle": "O2-C3-C4", "value_degrees": 106.0}
{"angle": "O2-C3-C16", "value_degrees": 108.8}
{"angle": "C4-C3-C16", "value_degrees": 113.8}
{"angle": "C3-C4-C5", "value_degrees": 109.5}
{"angle": "C3-C4-S8", "value_degrees": 111.9}
{"angle": "C5-C4-S8", "value_degrees": 106.2}
{"angle": "C4-C5-N6", "value_degrees": 114.3}
{"angle": "C4-C5-O7", "value_degrees": 122.6}
{"angle": "N6-C5-O7", "value_degrees": 123.1}
{"angle": "C4-S8-C9", "value_degrees": 99.2}
{"angle": "S8-C9-N10", "value_degrees": 117.1}
{"angle": "S8-C9-C11", "value_degrees": 110.3}
{"angle": "N10-C9-C11", "value_degrees": 111.5}